# Torsional energies (computed, isolated molecules, the rest relaxed at each angle, atoms numbered as in the SMILES, hydrogens last, machine-learned potential, ±0.1 kcal/mol)

## CC(=O)/N=C/S(C)(=O)=O

| C1-C2-N4-C5 angle (degrees) | relative energy (kcal/mol) |
| --- | --- |
| -150 | 0.3 |
| -120 | 0.0 |
| -90 | 0.5 |
| -60 | 1.8 |
| -30 | 3.6 |
| 0 | 4.5 |
| 30 | 3.6 |
| 60 | 1.8 |
| 90 | 0.5 |
| 120 | 0.0 |
| 150 | 0.3 |
| 180 | 1.1 |

## CC[C@@H]1C(=O)NC(=O)[C@@H]1OC

| C7-C9-O10-C11 angle (degrees) | relative energy (kcal/mol) |
| --- | --- |
| -150 | 10.9 |
| -120 | 11.2 |
| -90 | 8.6 |
| -60 | 3.9 |
| -30 | 3.4 |
| 0 | 5.0 |
| 30 | 3.3 |
| 60 | 0.6 |
| 90 | 0.4 |
| 120 | 2.7 |
| 150 | 3.5 |
| 180 | 6.9 |

## C=CCc1nccc(Br)n1

| C2-C3-C4-N5 angle (degrees) | relative energy (kcal/mol) |
| --- | --- |
| -150 | 0.5 |
| -120 | 0.0 |
| -90 | 0.2 |
| -60 | 0.1 |
| -30 | 0.6 |
| 0 | 0.8 |
| 30 | 0.6 |
| 60 | 0.1 |
| 90 | 0.2 |
| 120 | 0.0 |
| 150 | 0.5 |
| 180 | 0.8 |